# Enthalpies of isomers of C6H7BrO4, calculated (gas phase, 298.15 K, machine-learned potential, ±2 kJ/mol)

isomer	relative enthalpy (kJ/mol)
COC(=O)[C@H]1C(=O)OC[C@@H]1Br	0.0
C=C[C@H](Br)OC(=O)CC(=O)O	22.1
CC(=O)O[C@H](O)/C=C/C(=O)Br	28.9